Enthalpies of isomers, calculated (isolated molecules, 298.15 K):

C9H17NO3 (±2 kJ/mol):

isomer: enthalpy above the lowest of these (kJ/mol)
- CC(=O)CN[C@@H](C(=O)O)C(C)(C)C: 15.7
- CC(=O)O[C@@H]1CCC[C@@H](N(C)C)O1: 66.8
- COC(=O)N1CCCCC[C@@H]1CO: 53.4
- CC(C)(C)[C@@H]1CCC[C@@H]([N+](=O)[O-])O1: 298.5
- COC(=O)[C@@H]1CCC[C@@H](N(C)C)O1: 110.9
- CC(=O)[C@@H](N)C(=O)OCC(C)(C)C: 26.8
- CC(=O)C[C@@H](NC(C)(C)C)C(=O)O: 0.0
- CCOCOC(=O)[C@@H]1CCCNC1: 84.1
- COC(=O)OCC[C@@H]1CCCCN1: 49.0
- CC(=O)COC(=O)[C@@H](N)C(C)(C)C: 34.6
- COCO[C@@]1(C(C)=O)CC[C@@H]1CN: 223.8
- CN[C@@H]1CCCOC[C@@H]1C(=O)OC: 128.7

C8H11Br (±0.8 kJ/mol):

- C=C[C@@H]1CCC=C[C@H]1Br: 1.1
- C=C[C@@H]1CCC=C[C@@H]1Br: 0.0